Relaxed molecules: calculated positions (Å); atoms in no particular order

atom x y z
H1 -2.359 0.413 1.690
F2 3.689 1.088 -2.604
F3 -1.885 -0.497 4.007
H4 -3.131 -1.157 1.829
H5 -0.292 -0.643 2.826
H6 1.657 -0.433 -2.919
F7 -1.270 -2.356 3.035
C8 -2.172 -0.660 1.688
C9 0.171 -0.776 -1.423
F10 3.349 2.738 -1.258
C11 -0.435 -0.325 -0.240
C12 -1.530 -1.074 0.389
H13 -0.164 -1.696 -1.886
C14 0.031 0.864 0.327
C15 -1.959 -2.193 -0.175
H16 -0.407 1.247 1.237
C17 1.655 1.116 -1.429
O18 -2.345 -3.164 -0.677
C19 1.068 1.578 -0.263
H20 1.419 2.492 0.193
C21 2.746 1.892 -2.098
C22 1.200 -0.067 -2.012
F23 2.280 2.625 -3.121
C24 -1.316 -1.008 2.885

Bonds of each atom but hydrogen, with their lengths:
F2: C21 1.339
F3: C24 1.358
F7: C24 1.357
C8: H1 1.089, H4 1.089, C12 1.507, C24 1.512
C9: C11 1.404, H13 1.083, C22 1.381
F10: C21 1.336
C11: C9 1.404, C12 1.468, C14 1.397
C12: C8 1.507, C11 1.468, C15 1.324
C14: C11 1.397, H16 1.080, C19 1.390
C15: C12 1.324, O18 1.159
C17: C19 1.385, C21 1.497, C22 1.395
O18: C15 1.159
C19: C14 1.390, C17 1.385, H20 1.080
C21: F2 1.339, F10 1.336, C17 1.497, F23 1.342
C22: H6 1.080, C9 1.381, C17 1.395
F23: C21 1.342
C24: F3 1.358, H5 1.089, F7 1.357, C8 1.512

Double bonds: C12=C15, C15=O18
Aromatic bonds: C9:C11, C9:C22, C11:C14, C14:C19, C17:C19, C17:C22

SMILES: O=C=C(CC(F)F)c1ccc(C(F)(F)F)cc1

Atoms in the order of the SMILES: O18, C15, C12, C8, C24, F3, F7, C11, C14, C19, C17, C21, F2, F23, F10, C22, C9

atom x y z
H1 2.946 1.684 0.555
C2 -1.297 0.741 1.849
C3 2.043 2.294 0.605
H4 1.053 1.888 -2.006
C5 0.344 -1.373 -2.577
H6 0.225 -1.222 0.813
C7 0.188 -1.785 -1.253
O8 -1.090 -0.364 2.718
H9 -2.074 1.388 2.276
H10 0.624 -2.025 -4.477
H11 -0.048 -2.820 -1.040
H12 -2.061 -1.923 3.562
C13 0.657 -0.036 -2.827
C14 0.822 1.419 0.665
C15 -0.026 1.507 1.702
H16 -3.065 -0.472 3.340
C17 -2.282 -1.095 2.895
H18 -2.650 -1.486 1.941
H19 0.286 -3.231 -3.388
H20 -1.653 0.385 0.876
H21 0.215 2.195 2.504
H22 0.777 0.302 -3.849
C23 0.643 0.461 -0.450
C24 0.336 -0.882 -0.209
H25 2.103 2.944 1.475
N26 0.135 -2.266 -3.631
H27 2.034 2.922 -0.288
C28 0.812 0.858 -1.778

Bonds of each atom but hydrogen, with their lengths:
C2: O8 1.421, H9 1.098, C15 1.491, H20 1.096
C3: H1 1.091, C14 1.503, H25 1.088, H27 1.092
C5: C7 1.395, C13 1.396, N26 1.397
C7: C5 1.395, H11 1.083, C24 1.388
O8: C2 1.421, C17 1.409
C13: C5 1.396, H22 1.083, C28 1.387
C14: C3 1.503, C15 1.342, C23 1.481
C15: C2 1.491, C14 1.342, H21 1.084
C17: O8 1.409, H12 1.086, H16 1.095, H18 1.095
C23: C14 1.481, C24 1.399, C28 1.396
C24: H6 1.083, C7 1.388, C23 1.399
N26: C5 1.397, H10 1.006, H19 1.007
C28: H4 1.082, C13 1.387, C23 1.396

Double bond: C14=C15
Aromatic bonds: C5:C7, C5:C13, C7:C24, C13:C28, C23:C24, C23:C28

SMILES: COC/C=C(/C)c1ccc(N)cc1

Atoms in the order of the SMILES: C17, O8, C2, C15, C14, C3, C23, C28, C13, C5, N26, C7, C24

atom x y z
N1 2.156 2.796 0.775
C2 -0.030 -0.068 0.001
O3 0.281 2.311 -0.324
H4 2.525 0.786 1.460
C5 1.187 3.241 0.052
C6 -1.472 -2.386 -0.431
C7 1.881 1.441 0.901
H8 1.289 -1.313 1.159
C9 -1.192 -0.045 -0.773
H10 1.016 4.248 -0.285
C11 -0.325 -2.446 0.342
F12 -2.169 -3.513 -0.641
C13 0.738 1.144 0.232
C14 0.393 -1.280 0.556
H15 -1.525 0.887 -1.205
H16 -2.821 -1.206 -1.589
C17 -1.921 -1.207 -0.993
H18 -0.010 -3.389 0.762

Bonds of each atom but hydrogen, with their lengths:
N1: C5 1.288, C7 1.388
C2: C9 1.396, C13 1.453, C14 1.399
O3: C5 1.352, C13 1.371
C5: N1 1.288, O3 1.352, H10 1.076
C6: C11 1.384, F12 1.342, C17 1.381
C7: N1 1.388, H4 1.075, C13 1.357
C9: C2 1.396, H15 1.080, C17 1.389
C11: C6 1.384, C14 1.386, H18 1.079
F12: C6 1.342
C13: C2 1.453, O3 1.371, C7 1.357
C14: C2 1.399, H8 1.081, C11 1.386
C17: C6 1.381, C9 1.389, H16 1.079

Aromatic bonds: N1:C5, N1:C7, C2:C9, C2:C14, O3:C5, O3:C13, C6:C11, C6:C17, C7:C13, C9:C17, C11:C14

SMILES: Fc1ccc(-c2cnco2)cc1

Atoms in the order of the SMILES: F12, C6, C11, C14, C2, C13, C7, N1, C5, O3, C9, C17

atom x y z
O1 -0.873 0.125 2.107
H2 -1.632 0.089 1.517
H3 0.820 -1.254 -1.771
H4 0.495 2.063 0.544
C5 0.231 0.692 -1.046
O6 -0.595 -1.413 -0.274
C7 0.267 -0.002 1.315
O8 0.415 -1.295 0.767
H9 0.328 1.415 -1.845
C10 -0.065 -0.732 -1.395
H11 -0.855 -0.798 -2.143
C12 0.341 1.039 0.233
H13 1.120 0.072 1.988

Bonds of each atom but hydrogen, with their lengths:
O1: H2 0.962, C7 1.394
C5: H9 1.082, C10 1.496, C12 1.330
O6: O8 1.455, C10 1.415
C7: O1 1.394, O8 1.412, C12 1.503, H13 1.089
O8: O6 1.455, C7 1.412
C10: H3 1.094, C5 1.496, O6 1.415, H11 1.090
C12: H4 1.081, C5 1.330, C7 1.503

Double bond: C5=C12

SMILES: O[C@@H]1C=CCOO1

Atoms in the order of the SMILES: O1, C7, C12, C5, C10, O6, O8

atom x y z
H1 0.298 -1.407 0.602
H2 -0.202 1.415 -1.683
C3 0.325 0.463 -1.797
C4 1.685 0.678 -1.200
C5 -0.519 -0.635 -1.207
H6 -1.714 -2.064 -1.530
H7 2.321 1.384 -1.762
N8 -1.149 -1.377 -2.029
H9 -0.557 -0.498 3.013
O10 2.099 0.170 -0.184
H11 0.978 0.183 2.495
C12 -0.564 -0.816 0.292
H13 0.431 0.286 -2.868
O14 -0.977 1.510 0.625
C15 -0.099 0.357 2.516
H16 -0.315 1.271 3.060
H17 -1.460 -1.384 0.558
C18 -0.584 0.466 1.099

Bonds of each atom but hydrogen, with their lengths:
C3: H2 1.094, C4 1.501, C5 1.505, H13 1.091
C4: C3 1.501, H7 1.104, O10 1.209
C5: C3 1.505, N8 1.274, C12 1.511
N8: C5 1.274, H6 1.020
O10: C4 1.209
C12: H1 1.090, C5 1.511, H17 1.094, C18 1.515
O14: C18 1.212
C15: H9 1.090, H11 1.091, H16 1.085, C18 1.502
C18: C12 1.515, O14 1.212, C15 1.502

Double bonds: C4=O10, C5=N8, O14=C18

SMILES: CC(=O)CC(=N)CC=O

Atoms in the order of the SMILES: C15, C18, O14, C12, C5, N8, C3, C4, O10

atom x y z
C1 0.152 1.650 1.400
C2 -1.375 -1.902 1.964
O3 0.369 2.792 1.101
H4 1.934 1.551 -0.782
H5 -1.797 1.176 -4.002
H6 -0.018 -1.461 -0.177
C7 1.326 1.762 -2.817
Cl8 0.525 2.053 -5.378
H9 1.935 -1.915 2.372
H10 2.292 2.097 -3.163
H11 0.689 -2.752 3.306
H12 -1.477 -2.730 1.251
C13 0.294 -0.782 0.628
O14 0.289 1.209 2.653
C15 0.943 -2.359 2.323
C16 0.269 1.656 -3.712
H17 -1.596 -2.271 2.963
H18 1.379 -0.679 0.562
H19 -2.110 -1.140 1.716
C20 -1.175 0.925 -1.952
H21 -1.419 0.515 0.569
H22 0.132 0.229 2.660
C23 -0.985 1.242 -3.293
C24 -0.133 1.018 -1.034
H25 -2.155 0.606 -1.620
N26 -0.030 -1.342 1.942
H27 0.963 -3.192 1.608
C28 -0.343 0.598 0.396
C29 1.118 1.443 -1.482

Bonds of each atom but hydrogen, with their lengths:
C1: O3 1.200, O14 1.335, C28 1.536
C2: H12 1.097, H17 1.088, H19 1.087, N26 1.457
O3: C1 1.200
C7: H10 1.079, C16 1.389, C29 1.388
Cl8: C16 1.732
C13: H6 1.098, H18 1.092, N26 1.465, C28 1.538
O14: C1 1.335, H22 0.993
C15: H9 1.088, H11 1.089, N26 1.458, H27 1.098
C16: C7 1.389, Cl8 1.732, C23 1.385
C20: C23 1.391, C24 1.392, H25 1.083
C23: H5 1.080, C16 1.385, C20 1.391
C24: C20 1.392, C28 1.505, C29 1.395
N26: C2 1.457, C13 1.465, C15 1.458
C28: C1 1.536, C13 1.538, H21 1.093, C24 1.505
C29: H4 1.081, C7 1.388, C24 1.395

Double bond: C1=O3
Aromatic bonds: C7:C16, C7:C29, C16:C23, C20:C23, C20:C24, C24:C29

SMILES: CN(C)C[C@@H](C(=O)O)c1ccc(Cl)cc1

Atoms in the order of the SMILES: C15, N26, C2, C13, C28, C1, O3, O14, C24, C20, C23, C16, Cl8, C7, C29